# Computed deprotonation enthalpies (gas phase, 298.15 K, ±0.02 eV)

## CN(C)CC(=O)N(C)C[Si](C)(C)C

ion formed: atom, deprotonation enthalpy (eV)
CN(C)[CH-]C(=O)N(C)C[Si](C)(C)C: C, 16.184

## ON=Cn1nnc(Cl)n1

[O-]N=Cn1nnc(Cl)n1: O, 14.665

## C=CC=Cc1ccc(N)cc1

C=CC=Cc1ccc([NH-])cc1: N, 15.446

## CSC(O)(C#N)CS

CSC(O)(C#N)C[S-]: S, 14.328
CSC([O-])(C#N)CS: O, 14.564

## CS(=O)(=O)c1cccc(CO)n1

CS(=O)(=O)c1cccc(C[O-])n1: O, 15.553
[CH2-]S(=O)(=O)c1cccc(CO)n1: C, 15.556